## Geometry, computed (isolated molecules, Å, at the energy minimum)

### CC(=O)OCC(=O)CCF, C6H9FO3

19
CC(=O)OCC(=O)CCF C6H9FO3
H 3.07 -1.04 -2.44
C 2.09 -1.49 -2.47
H -1.70 1.78 0.91
H -1.55 -0.49 2.94
H 0.04 1.52 -0.85
H 1.00 1.36 0.65
C -1.71 0.72 1.17
H -2.66 0.29 0.85
C -1.59 0.56 2.67
H 2.10 -2.37 -1.83
C -0.60 -0.04 0.48
F -0.40 1.16 3.09
C 1.06 -0.54 -1.95
H 1.83 -1.78 -3.48
H -2.40 1.06 3.19
O 0.00 -0.28 -2.46
C 0.49 0.81 -0.15
O -0.56 -1.24 0.47
O 1.47 0.02 -0.78

Rotational constants (GHz): 3.341, 0.631, 0.607

### CS(=O)(=O)[C@H]1C[C@@H](C(F)(F)F)CO1, C6H9F3O3S

22
CS(=O)(=O)[C@H]1C[C@@H](C(F)(F)F)CO1 C6H9F3O3S
C -0.77 -1.34 0.33
C 2.53 -0.30 -2.02
H 1.94 0.24 0.79
C -0.18 0.90 0.91
C -1.13 -0.24 1.32
O 0.05 0.49 -2.16
O 1.75 2.09 -1.29
H -1.00 -2.34 0.69
H -0.66 1.55 0.19
C 0.99 0.13 0.27
H 2.19 -1.33 -1.97
C -2.58 0.16 1.29
H -1.24 -1.16 -0.64
H 2.69 0.01 -3.05
S 1.25 0.75 -1.41
H 3.43 -0.14 -1.43
F -3.36 -0.88 1.62
H -0.91 -0.57 2.33
F -2.97 0.59 0.09
H 0.15 1.49 1.76
O 0.65 -1.23 0.22
F -2.83 1.14 2.17

Rotational constants (GHz): 1.588, 0.404, 0.383